Conformers, calculated (gas phase, atoms numbered as in the SMILES, hydrogens last, ±0.4 kJ/mol)

**O/N=C\[C@@H]1CCCS[C@@H](O)C1**

conformer,shape,energy above the lowest (kJ/mol)
1,H12-O1-N2-C3 -178°; N2-C3-C4-C5 -74°; S8-C9-O10-H22 -48°,0.0
2,H12-O1-N2-C3 178°; N2-C3-C4-C5 -165°; S8-C9-O10-H22 -47°,5.8
3,H12-O1-N2-C3 -180°; N2-C3-C4-C5 57°; S8-C9-O10-H22 -49°,6.7
4,H12-O1-N2-C3 -178°; N2-C3-C4-C5 -81°; S8-C9-O10-H22 -42°,8.8
5,H12-O1-N2-C3 178°; N2-C3-C4-C5 -165°; S8-C9-O10-H22 -175°,18.4

**FC(F)(F)COCc1ccccc1**

conformer,shape,energy above the lowest (kJ/mol)
1,F1-C2-C5-O6 -173°; C2-C5-O6-C7 -80°; C5-O6-C7-C8 -57°; O6-C7-C8-C9 -59°,0.0
2,F1-C2-C5-O6 -63°; C2-C5-O6-C7 177°; C5-O6-C7-C8 -68°; O6-C7-C8-C9 132°,0.1
3,F1-C2-C5-O6 -179°; C2-C5-O6-C7 -179°; C5-O6-C7-C8 178°; O6-C7-C8-C9 -37°,4.7
4,F1-C2-C5-O6 -58°; C2-C5-O6-C7 -90°; C5-O6-C7-C8 -177°; O6-C7-C8-C9 163°,5.5
5,F1-C2-C5-O6 -52°; C2-C5-O6-C7 -82°; C5-O6-C7-C8 99°; O6-C7-C8-C9 -149°,9.0

**CP(C)n1cncc1NN**

conformer,shape,energy above the lowest (kJ/mol)
1,C1-P2-N4-C5 -41°; C7-C8-N9-N10 22°; C8-N9-N10-H20 -83°,0.0
2,C1-P2-N4-C5 29°; C7-C8-N9-N10 114°; C8-N9-N10-H20 154°,3.6
3,C1-P2-N4-C5 132°; C7-C8-N9-N10 -90°; C8-N9-N10-H20 75°,4.0
4,C1-P2-N4-C5 39°; C7-C8-N9-N10 -17°; C8-N9-N10-H20 155°,8.0

**CN(C)C1CCN(S)CC1**

conformer,shape,energy above the lowest (kJ/mol)
1,C1-N2-C4-C5 -58°; C6-N7-S8-H22 64°; N2 on C4 equatorial; S8 on N7 equatorial,0.0
2,C1-N2-C4-C5 55°; C6-N7-S8-H22 64°; N2 on C4 equatorial; S8 on N7 equatorial,0.8
3,C1-N2-C4-C5 -60°; C6-N7-S8-H22 -118°; N2 on C4 equatorial; S8 on N7 equatorial,11.0
4,C1-N2-C4-C5 54°; C6-N7-S8-H22 -116°; N2 on C4 equatorial; S8 on N7 equatorial,11.9
5,C1-N2-C4-C5 -178°; C6-N7-S8-H22 -68°,24.5